Computed proton affinities of COCCC#CCF (gas phase, 298.15 K, machine-learned potential, ±1.9 kJ/mol)

ion formed,atom,proton affinity (kJ/mol)
C[OH+]CCC#CCF,O,828.4